# Bonds broken and formed, calculated (gas phase, 298.15 K, bond dissociation enthalpies in kJ/mol, ±2 kJ/mol)

C=Cc1ncccc1C(C)=O + F -> CC(=O)c1cccnc1F + C=C; broken C-C in C=Cc1ncccc1C(C)=O 448.4, F-H in F 570.3; formed C-F in CC(=O)c1cccnc1F 517.5, C-H in C=C 462.1; ΔH 1018.7 - 979.6 = 39.1 kJ/mol